Heats of reaction, calculated (gas phase, 298.15 K, from a machine-learned potential, ±4 kJ/mol)

reaction: type | reaction enthalpy (kJ/mol)
- CSC1NC(=O)C1c1ccncc1 + O[N+](=O)[O-] = CSC1NC(=O)C1c1ccnc([N+](=O)[O-])c1 + O: nitration of the aromatic ring with nitric acid | -119.7
- CSC1NC(=O)C1c1ccncc1 + ClCl = O=C1NC(SCCl)C1c1ccncc1 + Cl: chlorination of a saturated carbon | -112.5
- C[Si](C)(C)C1CC(=O)N1 + ClCl = C[Si](C)(C)C1NC(=O)C1Cl + Cl: chlorination of a saturated carbon | -112.2
- C[Si](C)(C)C1CC(=O)N1 + ClCl = C[Si](C)(CCl)C1CC(=O)N1 + Cl: chlorination of a saturated carbon | -108.1
- C[Si](C)(C)C1NC(=O)C1Cc1ccccc1 + ClCl = C[Si](C)(C)C1NC(=O)C1Cc1ccccc1Cl + Cl: chlorination of the aromatic ring | -125.3
- C[Si](C)(C)C1NC(=O)C1Cc1ccccc1 + ClCl = C[Si](C)(C)C1(Cl)NC(=O)C1Cc1ccccc1 + Cl: chlorination of a saturated carbon | -139.6
- Cc1ccc(C2CC(=O)N2)cc1 + ClCl = Cc1ccc(C2CC(=O)N2)c(Cl)c1 + Cl: chlorination of the aromatic ring | -124.1
- Cc1ccc(C2CC(=O)N2)cc1 + ClCl = O=C1CC(c2ccc(CCl)cc2)N1 + Cl: chlorination of a saturated carbon | -112.7
- Cc1ccc(C2NC(=O)C2C2CCC2)cc1 + ClCl = Cc1ccc(C2(Cl)NC(=O)C2C2CCC2)cc1 + Cl: chlorination of a saturated carbon | -131.6
- Cc1ccc(C2NC(=O)C2C2CCC2)cc1 + ClCl = Cc1ccc(C2NC(=O)C2C2CCC2)cc1Cl + Cl: chlorination of the aromatic ring | -126.3
- Cc1ccc(C2NC(=O)C2OC(F)(F)F)cc1 + ClCl = Cc1ccc(C2(Cl)NC(=O)C2OC(F)(F)F)cc1 + Cl: chlorination of a saturated carbon | -121.6
- Cc1ccc(C2NC(=O)C2OC(F)(F)F)cc1 + O[N+](=O)[O-] = Cc1ccc(C2NC(=O)C2OC(F)(F)F)c([N+](=O)[O-])c1 + O: nitration of the aromatic ring with nitric acid | -111.3